Relaxed molecules: calculated positions (Å); atoms in no particular order

atom x y z
H1 1.005 0.886 -1.977
C2 -1.075 -3.143 1.274
C3 1.907 2.138 0.297
H4 1.427 -0.991 0.595
C5 1.248 1.936 -2.137
C6 -0.588 -0.426 1.080
H7 2.396 3.514 -1.245
C8 0.785 1.578 0.661
C9 0.439 -1.349 0.848
H10 0.981 -3.435 0.766
O11 -2.463 -4.939 1.663
C12 2.272 2.436 -1.135
H13 -1.799 2.664 -2.692
H14 -2.657 -0.192 1.595
O15 -1.036 2.073 -2.714
H16 -1.213 1.665 1.174
C17 -1.860 -0.899 1.413
C18 0.203 -2.710 0.943
N19 -1.330 -4.582 1.373
H20 1.640 2.017 -3.153
C21 -0.027 2.734 -2.109
C22 -2.114 -2.259 1.513
O23 -0.159 3.836 -1.647
H24 2.622 2.423 1.061
H25 -3.090 -2.638 1.768
H26 3.241 1.982 -1.350
C27 -0.363 1.022 0.977
O28 -0.396 -5.340 1.157

SMILES: O=C(O)CCC=C=Cc1ccc([N+](=O)[O-])cc1


atom x y z
Si1 -0.187 2.112 -1.785
H2 1.664 0.075 -0.728
C3 -1.787 -2.062 1.306
H4 0.504 -1.656 -1.771
O5 2.255 -0.455 2.054
C6 1.826 0.405 1.345
C7 -1.081 -2.792 -0.873
C8 -0.849 -1.038 1.268
C9 1.455 2.522 0.542
H10 -2.633 -3.739 0.265
H11 -1.163 -3.476 -1.707
C12 0.345 1.656 -0.045
H13 1.097 3.432 1.012
H14 -0.633 3.518 -1.824
H15 -0.750 -0.370 2.114
C16 -0.142 -1.766 -0.909
H17 2.220 2.774 -0.197
C18 0.961 0.254 0.095
C19 -0.020 -0.879 0.157
H20 -2.418 -2.178 2.174
H21 -1.282 1.231 -2.227
H22 0.977 1.945 -2.681
O23 2.074 1.721 1.564
C24 -1.906 -2.941 0.234
H25 -0.523 1.706 0.620

SMILES: O=C1OC[C@@H]([SiH3])[C@@H]1c1ccccc1


atom x y z
H1 2.590 0.475 -1.221
C2 0.815 -0.502 -1.491
H3 2.627 -0.644 -2.428
N4 2.247 -0.428 -1.519
H5 -0.893 -1.162 -0.360
C6 0.156 -0.899 -0.205
C7 -1.110 1.502 0.445
H8 -1.270 2.336 1.127
H9 0.677 -1.775 0.188
C10 -0.578 -0.386 2.445
H11 -1.530 -0.820 2.135
C12 0.100 -0.185 -2.554
H13 -0.850 1.913 -0.530
O14 -0.518 0.032 -3.523
H15 0.061 -1.175 2.838
H16 -0.762 0.327 3.247
H17 -2.037 0.933 0.354
P18 0.272 0.458 1.053

SMILES: CP(C)CC(N)=C=O


atom x y z
C1 0.150 -1.282 -2.292
H2 -0.662 2.053 2.222
S3 -0.522 -1.626 -0.710
H4 1.007 -0.629 -2.166
H5 2.707 1.241 1.518
H6 -1.091 2.335 0.523
O7 1.811 0.984 1.766
H8 -2.122 1.315 1.539
H9 0.432 -2.241 -2.719
O10 1.617 0.885 -0.468
H11 -0.292 -0.360 1.728
C12 -1.096 1.606 1.331
O13 -0.931 -0.157 -0.231
H14 -0.625 -0.811 -2.889
O15 0.502 -2.102 0.164
C16 1.140 0.759 0.626
O17 -1.730 -2.353 -0.875
C18 -0.297 0.381 0.932

SMILES: C[C@@H](OS(C)(=O)=O)C(=O)O


atom x y z
C1 -2.105 0.922 0.715
C2 1.881 -1.605 0.529
C3 0.793 -2.282 -0.248
C4 0.175 1.124 -0.873
H5 -2.990 0.876 1.329
H6 3.921 -1.427 1.020
H7 -0.005 -2.615 0.418
H8 1.060 1.200 -1.490
C9 -1.576 -0.206 0.109
O10 -1.440 4.398 0.978
C11 -0.433 -0.115 -0.686
Cl12 -1.036 -2.250 -2.249
N13 -2.024 3.340 1.157
C14 -0.339 2.267 -0.271
H15 3.493 -2.756 -0.191
H16 -2.063 -1.162 0.240
H17 0.116 3.234 -0.402
C18 3.167 -1.944 0.447
C19 0.187 -1.343 -1.291
H20 0.953 -1.050 -2.006
H21 1.586 -0.788 1.178
O22 -3.033 3.204 1.833
C23 -1.472 2.140 0.514
H24 1.187 -3.160 -0.759

SMILES: C=CC[C@@H](Cl)c1ccc([N+](=O)[O-])cc1


atom x y z
O1 -0.772 -1.909 -0.170
H2 -1.746 -0.220 -0.903
F3 -2.238 -2.824 -1.580
C4 -2.798 -1.013 0.781
H5 3.465 0.721 -0.395
C6 0.604 0.693 0.099
C7 -3.996 -0.613 0.364
H8 -1.199 1.062 1.231
C9 -0.617 0.205 0.884
H10 -2.689 -1.579 1.699
C11 -0.961 -2.506 -1.348
H12 -4.891 -0.831 0.928
P13 1.820 1.502 1.255
H14 0.925 0.644 -2.648
F15 -0.569 -1.742 -2.380
C16 3.241 1.665 0.104
H17 3.023 2.420 -0.648
C18 0.200 1.673 -0.957
H19 1.100 -0.164 -0.368
H20 -0.308 2.566 -0.604
F21 -0.244 -3.617 -1.372
H22 2.601 -0.821 1.514
C23 0.427 1.523 -2.262
H24 4.116 1.985 0.668
H25 0.116 2.275 -2.974
H26 1.651 -0.287 2.916
H27 -4.111 -0.059 -0.559
C28 -1.531 -0.686 0.060
C29 2.392 0.018 2.179
H30 -0.315 -0.360 1.767
H31 3.303 0.278 2.717

SMILES: C=C[C@H](C[C@H](C=C)OC(F)(F)F)P(C)C


atom x y z
O1 0.810 1.853 0.858
C2 1.356 0.791 0.085
C3 -0.969 -0.041 -0.448
H4 0.271 -0.670 1.193
C5 0.391 -0.373 0.149
H6 2.329 0.491 0.479
H7 -0.862 0.263 -1.491
H8 0.832 -1.221 -0.378
H9 1.405 2.602 0.811
H10 -1.408 0.809 0.075
H11 1.490 1.106 -0.955
H12 -2.036 -1.777 0.936
P13 -2.222 -1.399 -0.414
H14 -1.386 -2.432 -0.899

SMILES: OCCCP


atom x y z
H1 -1.755 2.432 -2.866
H2 -2.892 -0.128 -1.952
H3 3.267 -0.911 2.368
C4 -1.921 0.361 -1.961
H5 -0.525 2.503 -0.189
C6 -1.869 1.904 -1.923
C7 -1.092 0.352 -0.658
H8 -1.759 0.372 0.204
N9 2.013 1.487 1.195
C10 -0.068 -0.752 -0.495
H11 0.680 -0.689 -1.288
C12 0.646 -0.733 0.860
H13 -1.332 -0.028 -2.793
C14 1.391 0.523 1.051
H15 0.289 1.771 -1.582
H16 1.937 -1.727 3.234
O17 -0.258 -0.811 1.941
H18 -0.636 -1.696 1.918
H19 -0.554 -1.729 -0.580
C20 -0.636 1.791 -1.002
H21 3.304 -2.671 2.609
C22 2.662 -1.812 2.430
S23 1.826 -2.121 0.865
H24 -2.723 2.312 -1.386

SMILES: CS[C@@](O)(C#N)CC1CCC1